Calculated conformers of CP(C)[C@H]1OCO[C@H]2NC[C@H](Cl)[C@@](CN)(B(O)O)[C@@]21C (isolated molecules, atoms numbered as in the SMILES, hydrogens last, ±0.004 eV):

conformer	shape	relative energy (eV)
1	C1-P2-C4-O5 75°; C11-C13-C14-N15 172°; C13-C14-N15-H37 -71°; C11-C13-B16-O17 -114°; C13-B16-O17-H39 175°; P2 on C4 equatorial; N9 on C8 equatorial; C13 on C19 equatorial; C20 on C19 axial; O7 on C8 equatorial; Cl12 on C11 equatorial; C14 on C13 axial; B16 on C13 equatorial; C20 on C19 axial; C4 on C19 equatorial; hydrogen bond N15-H···O17 2.11 Å	0.000
2	C1-P2-C4-O5 -29°; C11-C13-C14-N15 54°; C13-C14-N15-H37 55°; C11-C13-B16-O17 53°; C13-B16-O17-H39 -173°; P2 on C4 equatorial; N9 on C8 equatorial; C13 on C19 equatorial; C20 on C19 axial; O7 on C8 equatorial; Cl12 on C11 equatorial; C14 on C13 axial; B16 on C13 equatorial; C20 on C19 axial; C4 on C19 equatorial; hydrogen bond N15-H···O18 2.25 Å	0.152
3	C1-P2-C4-O5 77°; C11-C13-C14-N15 60°; C13-C14-N15-H37 168°; C11-C13-B16-O17 -136°; C13-B16-O17-H39 -173°; P2 on C4 equatorial; N9 on C8 equatorial; C13 on C19 equatorial; C20 on C19 axial; O7 on C8 equatorial; Cl12 on C11 equatorial; C14 on C13 axial; B16 on C13 equatorial; C20 on C19 axial; C4 on C19 equatorial	0.328